Vibrations of CS(=O)(=O)CC(=O)C[C@@H](O)c1ccncc1, C10H13NO4S (calculated, isolated molecules, harmonic):

Vibrational wavenumbers, cm⁻¹: 33, 58, 67, 77, 90, 128, 182, 193, 209, 219, 243, 269, 322, 337, 379, 385, 417, 437, 470, 495, 530, 566, 576, 601, 675, 680, 724, 759, 769, 791, 822, 868, 889, 917, 950, 975, 982, 988, 1005, 1010, 1010, 1083, 1091, 1100, 1120, 1186, 1192, 1214, 1228, 1244, 1258, 1264, 1288, 1340, 1360, 1369, 1382, 1404, 1440, 1440, 1447, 1453, 1458, 1460, 1530, 1607, 1646, 1748, 3039, 3059, 3068, 3072, 3112, 3155, 3165, 3174, 3175, 3176, 3197, 3217, 3759
Zero-point energy: 142.7 kcal/mol
Entropy at 298.15 K (vibrations below 60 cm^-1 counted as 60): 519.0 J/(mol K)
Rotational constants (GHz): 0.684, 0.424, 0.323